# Calculated enthalpies of homolysis of CC(=O)C(O)C(C)O (isolated molecules, 298.15 K, from a machine-learned potential, ±0.5 kcal/mol)

bond: radicals formed | enthalpy of homolysis (kcal/mol)
- C-C: [CH3] (methyl radical) + CC(O)C(O)[C]=O | 88.6
- C-C: C[C]=O (acetyl radical) + CC(O)[CH]O | 83.4
- C-O: CC(=O)[CH]C(C)O + [OH] (hydroxyl radical) | 91.2
- C-C: CC(=O)[CH]O + C[CH]O | 70.8
- C-C: CC(=O)C(O)[CH]O + [CH3] (methyl radical) | 87.3
- C-O: C[CH]C(O)C(C)=O + [OH] (hydroxyl radical) | 97.7
- C-H: [CH2]C(=O)C(O)C(C)O + [H] (hydrogen atom) | 97.0
- C-H: CC(=O)[C](O)C(C)O + [H] (hydrogen atom) | 83.2
- O-H: CC(=O)C([O])C(C)O + [H] (hydrogen atom) | 108.0
- C-H: C[C](O)C(O)C(C)=O + [H] (hydrogen atom) | 93.9
- C-H: [CH2]C(O)C(O)C(C)=O + [H] (hydrogen atom) | 103.0
- O-H: CC(=O)C(O)C(C)[O] + [H] (hydrogen atom) | 107.9